**Computed enthalpies of isomers (isolated molecules, 298.15 K, from a machine-learned potential, ±1.8 kJ/mol)**

C9H13N3O:

isomer: ΔH relative to the lowest isomer listed (kJ/mol)
CN(C)[C@H](Cc1ccncc1)N=O: 350.4
C1C[C@H]2Cc3nnoc3C[C@@H]2CN1: 213.1
CC(=O)Nc1ccnc(N(C)C)c1: 40.5
CC(=O)NC[C@H](C)c1cnccn1: 39.5
CC(=O)Nc1cccc(NCN)c1: 26.0
CC(=O)Nc1ncc(C(C)C)cn1: 0.0

C13H15FN4O2:

O[C@H]1N[C@@H]2CCN[C@@]2(Cc2ccc(F)c3[nH]cnc23)O1: 109.4
O[C@H]1N[C@H]2CCN[C@]2(Cc2ccc(F)c3[nH]cnc23)O1: 108.0
O[C@H]1N[C@H]2CCN[C@@]2(Cc2ccc(F)c3[nH]cnc23)O1: 15.2
O[C@H]1N[C@@H]2CCN[C@]2(Cc2ccc(F)c3[nH]cnc23)O1: 0.0